# Isomers (computed, gas phase, 298.15 K)

## C13H14O2 (±0.2 kcal/mol)

isomer: ΔH relative to the lowest isomer listed (kcal/mol)
- C=Cc1cccc(/C=C\COC(C)=O)c1: 1.3
- C=Cc1cccc(/C=C/COC(C)=O)c1: 0.0

## C10H12N8O4S2 (±0.3 kcal/mol)

- CS(=O)(=O)[C@@]1(C(=O)C/C(=N/c2nnns2)c2nnon2)CCNC1: 3.0
- CS(=O)(=O)[C@@]1(C(=O)C/C(=N\c2nnns2)c2nnon2)CCNC1: 0.0

## C7H12O3 (±0.2 kcal/mol)

- CC/C=C\[C@@H](O)C(=O)OC: 1.6
- CC/C=C/[C@@H](O)C(=O)OC: 0.0

## C2H5NOS (±0.2 kcal/mol)

- C[C@@H](S)N=O: 5.7
- C/[N+]([O-])=C/S: 0.0

## C9H15NO2 (±0.2 kcal/mol)

- C=C[C@@H](N)C[C@@H](C=C)C(=O)OC: 0.0
- C=C[C@@H](N)C[C@H](C=C)C(=O)OC: 0.0

## C11H19N5S (±0.7 kcal/mol)

- C=Cc1nc2c(s1)C[C@@](NN)(N(C)C)CCN2: 11.3
- C1CC[C@@H]2NCC[C@H](Cc3nnns3)[C@H]2NC1: 0.0

## C7H11FO3 (±0.5 kcal/mol)

- C=C[C@@H](F)OC(=O)CCCO: 0.6
- COC[C@@H]1COC(=O)[C@H]1CF: 0.0

## C14H25N4O2P (±0.3 kcal/mol)

- CO[C@@]12CCC[C@H]1CCCN2[C@H](O)c1n[nH]nc1P(C)C: 3.6
- CO[C@@]12CCC[C@H]1CCCN2[C@@H](O)c1n[nH]nc1P(C)C: 2.6
- CO[C@@]12CCC[C@@H]1CCCN2[C@H](O)c1n[nH]nc1P(C)C: 0.0
- CO[C@@]12CCC[C@@H]1CCCN2[C@@H](O)c1n[nH]nc1P(C)C: 0.0